Calculated positions (Å), a relaxed molecule. Atoms in no particular order

18
C3H10O3Si2
Si 1.921 0.725 1.557
C -0.413 -0.810 -1.387
H 2.059 0.539 0.100
C 0.028 -1.027 -2.800
O -0.090 -1.493 -0.445
O -0.748 1.137 1.323
H 0.009 0.552 3.139
H -2.742 1.737 -0.011
H 0.649 -0.187 -3.106
Si -1.853 0.610 0.266
C 0.158 0.321 2.083
H -2.550 -0.586 0.755
H 2.861 -0.166 2.268
H 0.590 -1.950 -2.872
O -1.214 0.261 -1.249
H -0.055 -0.739 1.937
H 2.226 2.127 1.897
H -0.839 -1.051 -3.457

Bonds of each atom but hydrogen, with their lengths:
Si1: H3 1.475, C11 1.884, H13 1.477, H17 1.475
C2: C4 1.496, O5 1.208, O15 1.345
C4: C2 1.496, H9 1.089, H14 1.083, H18 1.088
O5: C2 1.208
O6: Si10 1.617, C11 1.437
Si10: O6 1.617, H8 1.462, H12 1.468, O15 1.681
C11: Si1 1.884, O6 1.437, H7 1.091, H16 1.091
O15: C2 1.345, Si10 1.681

Double bond: C2=O5

SMILES: CC(=O)O[SiH2]OC[SiH3]

Atoms in the order of the SMILES: C4, C2, O5, O15, Si10, O6, C11, Si1